Computed enthalpies of isomers (isolated molecules, 298.15 K):

**C15H22O3 (±1.2 kJ/mol)**

isomer                                                 ΔH relative to the lowest isomer listed (kJ/mol)
CC(=O)[C@@H]1CC[C@H](C(=O)[C@@H]2CCC[C@@H]2C(C)=O)C1   7.3
CC(=O)[C@@H]1CC[C@@H](C(=O)[C@@H]2CCC[C@@H]2C(C)=O)C1  7.2
CC(=O)[C@@H]1CC[C@@H](C(=O)[C@H]2CCC[C@H]2C(C)=O)C1    0.9
CC(=O)[C@@H]1CC[C@@H](C(=O)[C@H]2CCC[C@@H]2C(C)=O)C1   0.0

**C11H13F3N2OS (±3 kJ/mol)**

isomer                                     ΔH relative to the lowest isomer listed (kJ/mol)
CSCN(C)c1cc(/C=N/O)ccc1C(F)(F)F            235.1
Cc1cc(N(C)CC(F)(F)F)cc2c1O[C@@H](S)N2      100.6
FC(F)(F)O[C@@H]1CCC[C@@H](/N=C/c2ccsn2)C1  58.9
CS[C@@H](N)C(=O)NCc1ccc(C(F)(F)F)cc1       0.0

**C7H12OSi (±0.8 kJ/mol)**

isomer                 ΔH relative to the lowest isomer listed (kJ/mol)
OC/C=C/C=C\C=C/[SiH3]  14.0
OC/C=C/C=C\C=C\[SiH3]  6.7
OC/C=C/C=C/C=C\[SiH3]  6.4
OC/C=C/C=C/C=C/[SiH3]  0.0